Enthalpies of isomers, computed (gas phase, 298.15 K)

**C9H8F2O2 (±0.6 kcal/mol)**

isomer                  relative enthalpy (kcal/mol)
O=C(OCC(F)F)c1ccccc1    0.0
COC(=O)c1cccc(C(F)F)c1  0.4

**C12H18O2S (±0.2 kcal/mol)**

isomer                                  relative enthalpy (kcal/mol)
CS[C@@H]1CCC[C@H]([C@@H](O)c2ccoc2)C1   0.0
CS[C@@H]1CCC[C@H]([C@H](O)c2ccoc2)C1    0.1
CS[C@@H]1CCC[C@@H]([C@H](O)c2ccoc2)C1   0.2
CS[C@@H]1CCC[C@@H]([C@@H](O)c2ccoc2)C1  4.9

**C6H12 (±0.16 kcal/mol)**

isomer     relative enthalpy (kcal/mol)
C/C=C/CCC  0.0
C/C=C\CCC  1.2

**C10H6F6 (±0.3 kcal/mol)**

isomer                           relative enthalpy (kcal/mol)
FC(F)(F)/C=C/c1ccc(C(F)(F)F)cc1  0.0
FC(F)(F)/C=C\c1ccc(C(F)(F)F)cc1  3.9

**C14H13ClOS (±0.7 kcal/mol)**

isomer                                  relative enthalpy (kcal/mol)
O=CC[C@@H](Cc1ccc(Cl)cc1)c1cccs1        0.0
C[S@@](=O)Cc1cccc(-c2ccc(Cl)cc2)c1      2.4
Clc1ccc(CSCOc2ccccc2)cc1                2.4
C[S@@](=O)[C@@H](c1ccccc1)c1ccc(Cl)cc1  7.5

**C7H12O2Si (±0.2 kcal/mol)**

isomer                             relative enthalpy (kcal/mol)
C=C(C)[C@@H]1C(=O)OC[C@H]1[SiH3]   0.0
C=C(C)[C@@H]1C(=O)OC[C@@H]1[SiH3]  1.5

**C16H22ClN3O4 (±0.3 kcal/mol)**

isomer                                                  relative enthalpy (kcal/mol)
COC(=O)N1CN[C@@]2(CCO)[C@@H](/N=C/c3ccco3)CCC[C@@]12Cl  0.0
COC(=O)N1CN[C@@]2(CCO)[C@@H](/N=C/c3ccco3)CCC[C@]12Cl   4.8
COC(=O)N1CN[C@@]2(CCO)[C@@H](/N=C\c3ccco3)CCC[C@@]12Cl  5.4
COC(=O)N1CN[C@@]2(CCO)[C@@H](/N=C\c3ccco3)CCC[C@]12Cl   6.9

**C10H20F2N2O2S (±0.3 kcal/mol)**

isomer                                 relative enthalpy (kcal/mol)
CC(C)(C)ON(C(F)F)[C@@H]1CSCC[C@H]1NO   0.0
CC(C)(C)ON(C(F)F)[C@@H]1CSCC[C@@H]1NO  2.7